**Enthalpies of isomers (computed, isolated molecules, 298.15 K)**

C10H8N2O4 (±1.1 kJ/mol)

isomer	relative enthalpy (kJ/mol)
O=[N+]([O-])/C=C/C=C/c1ccc([N+](=O)[O-])cc1	0
O=[N+]([O-])/C=C\C=C\c1ccc([N+](=O)[O-])cc1	7
O=[N+]([O-])/C=C/C=C\c1ccc([N+](=O)[O-])cc1	11
O=[N+]([O-])/C=C\C=C/c1ccc([N+](=O)[O-])cc1	20

C7H7ClO3 (±0.9 kJ/mol)

isomer	relative enthalpy (kJ/mol)
C=C/C=C(\CCl)C(=O)C(=O)O	0
C=C/C=C(/CCl)C(=O)C(=O)O	10

C11H15N (±0.9 kJ/mol)

isomer	relative enthalpy (kJ/mol)
Cc1ccc(/C=C/N(C)C)cc1	0
Cc1ccc(/C=C\N(C)C)cc1	17

C11H14O2 (±2 kJ/mol)

isomer	relative enthalpy (kJ/mol)
CC(=O)O[C@H](C)c1ccc(C)cc1	0
CC(=O)C[C@H](O)Cc1ccccc1	45
CCC(=O)Cc1ccc(OC)cc1	95
OC/C=C(\O)CCc1ccccc1	102
CC(=O)COCCc1ccccc1	106
COC[C@H]1O[C@@H]1c1ccc(C)cc1	211
C=C/C=C(\CC=C)C(=O)CC(C)=O	214
C#CC[C@H](C=C)OC/C=C\[C@@H]1CO1	514

C15H23BrN2O3S (±4 kJ/mol)

isomer	relative enthalpy (kJ/mol)
CC[C@](C)(Oc1occ2c1S[C@@](Br)(NC)C2)C(=O)CN(C)C	0
CNC[C@H]1CC[C@H](S(=O)(=O)c2ccc(C)cc2)[C@H]1N(O)CBr	1

C11H9NO2 (±1 kJ/mol)

isomer	relative enthalpy (kJ/mol)
C#C/C=N/C(=O)COc1ccccc1	0
C#C/C=N\C(=O)COc1ccccc1	3

C6H9NO2 (±1.7 kJ/mol)

isomer	relative enthalpy (kJ/mol)
C#CCNCOC(C)=O	0
C#CCCN(C=O)CO	5
C#CCN(C=O)CCO	29
C#CCNCC(=O)OC	33

C8H7ClS (±0.8 kJ/mol)

isomer	relative enthalpy (kJ/mol)
C=C(Cl)/C=C/c1cccs1	0
C=C(Cl)/C=C\c1cccs1	24